Deprotonation enthalpies (computed, gas phase, 298.15 K, from a machine-learned potential, ±2 kJ/mol)

CC1(CO)COCSC1

ion formed: atom, deprotonation enthalpy (kJ/mol)
- CC1(C[O-])COCSC1: O, 1528.0

NC(=O)C1CCc2nocc2C1

- [NH-]C(=O)C1CCc2nocc2C1: N, 1471.9
- NC(=O)[C-]1CCc2nocc2C1: C, 1530.7

CS(=O)(=O)CN=C=N

- CS(=O)(=O)[CH-]N=C=N: C, 1492.5
- [CH2-]S(=O)(=O)CN=C=N: C, 1502.3